**Proton affinities (computed, isolated molecules, 298.15 K, from a machine-learned potential, ±0.6 kcal/mol)**

COCNc1cccc(C(C)=O)c1:

ion formed: atom | proton affinity (kcal/mol)
COC[NH2+]c1cccc(C(C)=O)c1: N | 215.1
COCNc1cccc(C(C)=[OH+])c1: O | 211.2

COCNc1cccc(C(N)=O)c1:

COCNc1cccc(C(N)=[OH+])c1: O | 219.5
COC[NH2+]c1cccc(C(N)=O)c1: N | 215.6

COCNc1cccc(C2CC2)c1:

COC[NH2+]c1cccc(C2CC2)c1: N | 220.8

COCNc1cccc(C=O)c1:

COC[NH2+]c1cccc(C=O)c1: N | 212.5
COCNc1cccc(C=[OH+])c1: O | 206.6

COCNc1cccc(CN)c1:

COCNc1cccc(C[NH3+])c1: N | 226.3
COC[NH2+]c1cccc(CN)c1: N | 221.1

COCNc1cccc(N(C)C)c1:

COCNc1cccc([NH+](C)C)c1: N | 231.3
COC[NH2+]c1cccc(N(C)C)c1: N | 223.2

COCNc1cccc(N)c1:

COC[NH2+]c1cccc(N)c1: N | 220.4
COCNc1cccc([NH3+])c1: N | 216.8

COCNc1cccc(NC(C)=O)c1:

COC[NH2+]c1cccc(NC(C)=O)c1: N | 221.5
COCNc1cccc(NC(C)=[OH+])c1: O | 220.6
C[OH+]CNc1cccc(NC(C)=O)c1: O | 215.1

COCNc1cccc(OC)c1:

COC[NH2+]c1cccc(OC)c1: N | 219.2
COCNc1cccc([OH+]C)c1: O | 194.2

COCNc1cccc(S(C)(=O)=O)c1:

COC[NH2+]c1cccc(S(C)(=O)=O)c1: N | 210.3
COCNc1cccc(S(C)(=O)=[OH+])c1: O | 203.8

COc1cccc(NCC#N)c1:

COc1cccc([NH2+]CC#N)c1: N | 207.5
COc1cccc(NCC#[NH+])c1: N | 192.0
C[OH+]c1cccc(NCC#N)c1: O | 190.2

COc1cccc(NCC(=O)O)c1:

COc1cccc([NH2+]CC(=O)O)c1: N | 218.3
C[OH+]c1cccc(NCC(=O)O)c1: O | 192.1